Tautomeric equilibria, computed (gas phase, 298.15 K, machine-learned potential, ±0.4 kcal/mol)

tautomer A	tautomer B	ΔH (A to B) (kcal/mol)	ΔG (A to B) (kcal/mol)
CCc1cc(=S)[nH]o1	CCc1cc(S)no1	-8.6	-8.9